Electron affinities of radicals (calculated, isolated molecules, 298.15 K, from a machine-learned potential, ±0.5 kcal/mol)

radical	anion	electron affinity (kcal/mol)
COCNC(=O)N[CH]C(N)=O	COCNC(=O)N[CH-]C(N)=O	40.2
COC[N]C(=O)NCC(C)C	COC[N-]C(=O)NCC(C)C	61.0
COCNC(=O)[N]CC(C)C	COCNC(=O)[N-]CC(C)C	61.3
COC[N]C(=O)NCC(F)(F)F	COC[N-]C(=O)NCC(F)(F)F	69.1
COC[N]C(=O)NCC(N)=O	COC[N-]C(=O)NCC(N)=O	72.1
COCNC(=O)[N]CC(F)(F)F	COCNC(=O)[N-]CC(F)(F)F	72.4
COCNC(=O)[N]CC(N)=O	COCNC(=O)[N-]CC(N)=O	73.4
COCNC(=O)NCC([NH])=O	COCNC(=O)NCC([NH-])=O	79.0